**Bonds broken and formed, computed (gas phase, 298.15 K, bond dissociation enthalpies in kJ/mol, machine-learned potential, ±1.9 kJ/mol)**

Nc1ncn[nH]1 + ClCl (chlorine) → Cl (hydrogen chloride) + Nc1nc(Cl)n[nH]1
Broken: H-C in Nc1ncn[nH]1 495, Cl-Cl in ClCl (chlorine) 242
Formed: H-Cl in Cl (hydrogen chloride) 431, C-Cl in Nc1nc(Cl)n[nH]1 420
ΔH = 737 - 851 = -114 kJ/mol